# Binding of pairs of molecules, computed (gas phase, best geometry found, against the relaxed molecules far apart, machine-learned potential, ±0.4 kJ/mol)

pair                                                binding energy (kJ/mol)  closest contact
ethylene oxide (C1CO1) with chloromethane (CCl)     16.6                     O···H 2.35 Å
Brc1cccs1 with ethylene oxide (C1CO1)               18.1                     H···O 2.57 Å
CC#[N+][O-] with hydrogen bromide (Br)              23.4                     O···H 1.90 Å
dimethyl sulfide (CSC) with ethylene glycol (OCCO)  25.3                     S···H 2.37 Å
c1cnc[nH]1 with hydrogen cyanide (C#N)              33.1                     N···H 2.05 Å
C#C[C@@H](Cl)CO with dimethylamine (CNC)            34.9                     H···N 1.80 Å